Heart cut from magnesium oxide, Mg18O18, heated, 1.5 ps at each temperature, computed:

| temperature (K) | bonds left from before heating | pieces | outcome |
| --- | --- | --- | --- |
| 300 | 100% | 1 | bends but holds |
| 700 | 98% | 1 | holds its shape |
| 1100 | 90% | 1 | bends but holds |
| 1600 | 84% | 1 | rearranges |
| 2200 | 79% | 1 | rearranges |

Horse cut from silicon, H46Si35, heated, 1.5 ps at each temperature:

| temperature (K) | bonds left from before heating | pieces | outcome |
| --- | --- | --- | --- |
| 300 | 100% | 1 | holds its shape |
| 700 | 100% | 1 | holds its shape |
| 1100 | 100% | 1 | holds its shape |
| 1600 | 100% | 1 | holds its shape |
| 2200 | 100% | 1 | holds its shape |

Letter cut from calcium oxide, Ca21O21:

Root-mean-square spreads of the atoms along three axes (Å): as cut 3.9 × 3.4 × 1.2, relaxed 4.1 × 2.4 × 1.2

Energy released: 18.8 eV, ±2%

As cut (Å):
Ca (-4.72, -2.32, 2.36); O (-4.69, -2.33, 4.70); Ca (-4.71, -2.36, 7.05); O (-4.70, -2.39, 9.42); Ca (-4.74, -2.33, 11.75); Ca (-4.73, 0.01, 0.01); O (-4.67, 0.02, 2.39); Ca (-4.72, -0.06, 4.68); O (-4.71, 0.02, 7.05); Ca (-4.73, -0.02, 9.40); O (-4.69, -0.04, 11.78); O (-2.35, -2.35, 7.07); Ca (-2.36, -2.37, 9.35); Ca (-2.35, 0.00, 7.06); O (-2.36, 0.03, 9.40); O (0.04, -2.35, 4.74); Ca (0.04, -2.34, 7.05); Ca (0.04, 0.01, 4.72); O (0.00, -0.01, 7.02); Ca (2.33, -2.37, 0.01); O (2.35, -2.40, 2.37); Ca (2.34, -2.33, 4.72); O (2.34, -2.36, 7.08); Ca (2.37, -2.37, 9.40); O (2.36, -2.35, 11.74); O (2.35, -0.02, 0.02); Ca (2.35, -0.01, 2.36); O (2.37, 0.02, 4.68); Ca (2.40, 0.03, 7.08); O (2.33, -0.01, 9.41); Ca (2.33, -0.02, 11.78); O (4.67, -2.34, -0.01); Ca (4.72, -2.36, 2.34); O (4.67, -2.37, 4.68); Ca (4.70, -2.35, 7.04); O (4.74, -2.35, 9.41); Ca (4.68, 0.03, -0.02); O (4.68, 0.03, 2.36); Ca (4.66, 0.00, 4.71); O (4.67, -0.02, 7.06); Ca (4.70, -0.04, 9.40); O (4.69, 0.03, 11.76)

Relaxed (Å):
Ca -2.91 -2.46 3.97
O -3.11 -2.35 6.08
Ca -3.19 -2.37 8.42
O -3.38 -2.40 10.65
Ca -4.93 -2.10 12.06
Ca -4.23 0.91 2.47
O -3.09 -0.17 3.73
Ca -3.08 -0.11 6.18
O -3.19 -0.12 8.34
Ca -3.31 0.17 10.60
O -4.93 -0.14 11.98
O -0.95 -2.40 8.52
Ca -1.06 -2.28 10.84
Ca -0.83 -0.04 8.51
O -1.06 -0.01 10.73
O -0.80 -2.35 3.94
Ca -0.70 -2.51 6.29
Ca -0.67 -0.14 3.95
O -0.85 -0.06 6.13
Ca 2.51 -2.36 -0.63
O 2.11 -2.36 1.53
Ca 1.59 -2.48 3.78
O 1.51 -2.41 6.17
Ca 1.58 -2.50 8.83
O 1.07 -2.19 10.95
O 2.53 -0.21 -0.64
Ca 2.10 -0.11 1.51
O 1.54 -0.05 3.78
Ca 1.54 -0.09 6.31
O 1.43 -0.10 8.59
Ca 1.24 -0.06 10.93
O 4.62 -2.30 -0.28
Ca 4.37 -2.42 1.93
O 3.90 -2.31 4.09
Ca 3.79 -2.41 6.34
O 3.73 -2.26 8.48
Ca 4.66 -0.17 -0.29
O 4.31 -0.10 1.89
Ca 3.94 -0.07 4.12
O 3.77 -0.07 6.32
Ca 3.77 -0.12 8.62
O 3.32 0.97 10.64

Pretzel cut from table salt, Na30Cl30:

Root-mean-square spreads of the atoms along three axes (Å): as cut 8.6 × 5.9 × 1.4, relaxed 6.2 × 3.3 × 1.9

Energy released: 27.1 eV, ±2%

Snake cut from silicon, H48Si32, heated, 1.5 ps at each temperature:

temperature (K),bonds left from before heating,pieces,outcome
300,100%,1,holds its shape
700,100%,1,holds its shape
1100,100%,1,holds its shape
1600,100%,1,holds its shape
2200,98%,1,holds its shape

Snake cut from silver chloride, Ag17Cl17:

Root-mean-square spreads of the atoms along three axes (Å): as cut 7.3 × 2.3 × 1.3, relaxed 4.1 × 2.1 × 1.7

Energy released: 11.3 eV, ±2%

As cut (Å):
Ag 0.00 -0.02 -0.01
Cl -0.04 -0.01 2.69
Cl 2.69 0.01 -0.04
Ag 2.69 0.01 2.68
Ag 2.70 2.69 -0.00
Cl 2.70 2.71 2.72
Cl 5.43 2.74 -0.01
Ag 5.39 2.70 2.68
Cl 8.13 0.01 -0.01
Ag 8.12 -0.00 2.69
Ag 8.08 2.73 0.02
Cl 8.07 2.72 2.69
Cl 10.79 -2.71 0.03
Ag 10.80 -2.70 2.68
Ag 10.79 -0.02 0.04
Cl 10.79 -0.01 2.73
Cl 13.52 -5.40 0.01
Ag 13.51 -5.41 2.69
Ag 13.50 -2.69 -0.01
Cl 13.50 -2.69 2.70
Ag 16.23 -5.37 -0.03
Cl 16.21 -5.36 2.74
Cl 18.89 -5.41 -0.00
Ag 18.93 -5.39 2.71
Ag 18.89 -2.72 -0.00
Cl 18.92 -2.66 2.71
Cl 18.90 0.03 -0.01
Ag 18.95 -0.02 2.68
Cl 21.61 -2.68 -0.02
Ag 21.56 -2.70 2.66
Ag 21.58 -0.01 0.02
Cl 21.60 -0.02 2.70
Cl 24.28 0.01 0.00
Ag 24.30 0.01 2.68

Relaxed (Å):
Ag 10.63 0.48 -3.01
Cl 11.00 -1.03 -0.59
Cl 8.36 -0.08 -3.44
Ag 9.19 0.41 0.19
Ag 8.29 2.20 -2.67
Cl 7.32 1.96 0.02
Cl 8.99 4.52 -2.52
Ag 9.23 3.43 0.09
Cl 12.78 1.60 -2.75
Ag 11.30 2.11 1.66
Ag 11.11 3.32 -2.26
Cl 11.55 4.14 0.36
Cl 13.46 0.60 2.06
Ag 11.68 -0.53 4.12
Ag 13.28 0.47 -0.51
Cl 9.87 0.56 2.92
Cl 10.86 -3.25 3.28
Ag 12.47 -3.63 5.58
Ag 12.09 -1.85 1.52
Cl 13.36 -1.37 5.68
Ag 12.33 -5.11 2.85
Cl 12.32 -5.99 6.01
Cl 13.83 -6.94 2.42
Ag 14.45 -5.69 4.94
Ag 15.70 -5.55 1.72
Cl 16.62 -4.77 4.42
Cl 14.37 -3.05 1.78
Ag 15.10 -2.64 4.36
Cl 17.64 -4.55 0.51
Ag 17.58 -3.04 2.47
Ag 16.39 -2.57 -0.19
Cl 17.21 -1.00 3.75
Cl 15.78 -0.33 -0.77
Ag 15.87 -0.41 1.78